Reaction energies, computed (isolated molecules, 298.15 K, ±0.6 kcal/mol)

reaction: type | ΔH (kcal/mol) | Gibbs energy of reaction (kcal/mol)
CS(=O)(=O)C1=CC1C=O + water, O → CS(=O)(=O)C1(O)CC1C=O: addition of water to the C=C bond | -40.2 | -27.4
CS(=O)(=O)C1=CC1C=O + chlorine, ClCl → CS(=O)(=O)C1=CC1(Cl)C=O + hydrogen chloride, Cl: chlorination of a saturated carbon | -29.7 | -29.1
CS(=O)(=O)C1=CC1C=O + hydrogen chloride, Cl → CS(=O)(=O)C1C(Cl)C1C=O: addition of hydrogen chloride to the C=C bond | -39.0 | -27.2
CS(=O)(=O)C1=CC1C=O + hydrogen cyanide, C#N → CS(=O)(=O)C1=CC1C(O)C#N: addition of hydrogen cyanide to the carbonyl group | -14.8 | -2.7
FC1CCN(S)CC1 + chlorine, ClCl → FC1(Cl)CCN(S)CC1 + hydrogen chloride, Cl: chlorination of a saturated carbon | -32.7 | -31.8
FC1CCN(S)CC1 + chlorine, ClCl → FC1CCN(S)C(Cl)C1 + hydrogen chloride, Cl: chlorination of a saturated carbon | -34.1 | -33.4
COc1ccnc(F)n1 + chlorine, ClCl → COc1nc(F)ncc1Cl + hydrogen chloride, Cl: chlorination of the aromatic ring | -25.3 | -24.8
COc1ccnc(F)n1 + chlorine, ClCl → COc1cc(Cl)nc(F)n1 + hydrogen chloride, Cl: chlorination of the aromatic ring | -29.6 | -29.1
COc1ccnc(F)n1 + nitric acid, O[N+](=O)[O-] → COc1nc(F)ncc1[N+](=O)[O-] + water, O: nitration of the aromatic ring with nitric acid | -21.1 | -19.8
COc1ccnc(F)n1 + nitric acid, O[N+](=O)[O-] → COc1cc([N+](=O)[O-])nc(F)n1 + water, O: nitration of the aromatic ring with nitric acid | -25.1 | -23.8
C#CCCC + methane, C → ethylacetylene, C#CCC + ethane, CC: exchange of groups with methane | 2.9 | 2.1
C#CCCC + methane, C → propyne, C#CC + propane, CCC: exchange of groups with methane | 2.3 | 1.6
C#CCCC + chlorine, ClCl → C#CCC(C)Cl + hydrogen chloride, Cl: chlorination of a saturated carbon | -31.3 | -30.7
C#CCCC + chlorine, ClCl → C#CC(Cl)CC + hydrogen chloride, Cl: chlorination of a saturated carbon | -27.1 | -26.7